One bond to hydrogen stretched or pressed: calculated positions (Å) and forces (meV/Å, ±9); atoms in the order of the SMILES, hydrogens last

molecule	bond	relaxed length (Å)	length (Å)	force on H, away from its neighbour (meV/Å)	energy above the relaxed shape (meV)
COC[C@@H](CO)Cc1ccc(C#N)cc1	O6–H24	0.964	0.886	5074	178

**COC[C@@H](CO)Cc1ccc(C#N)cc1**

30
positions, forces
C -3.474 2.371 1.584 20 -15 2
O -2.548 1.569 0.882 4 -31 -6
C -1.770 0.773 1.760 -22 54 -3
C -0.796 -0.065 0.951 -5 30 12
C -1.532 -0.974 -0.032 47 -111 -56
O -2.067 -0.278 -1.142 2609 -3869 -1732
C 0.249 0.820 0.258 -1 -12 -34
C 1.315 0.017 -0.435 -12 9 17
C 1.172 -0.356 -1.772 -18 3 -34
C 2.138 -1.127 -2.402 16 -2 33
C 3.268 -1.538 -1.691 -7 -4 -14
C 4.271 -2.336 -2.335 -5 7 6
N 5.083 -2.982 -2.850 -1 1 -3
C 3.422 -1.173 -0.354 35 -6 21
C 2.449 -0.401 0.262 0 1 -6
H -2.957 3.062 2.255 -7 -3 7
H -4.161 1.755 2.171 10 7 -7
H -4.037 2.938 0.849 3 -2 -1
H -1.231 1.422 2.461 5 -12 5
H -2.432 0.122 2.343 0 -6 5
H -0.281 -0.716 1.666 -3 -9 -5
H -0.845 -1.714 -0.441 -9 13 24
H -2.319 -1.516 0.505 2 16 -17
H -2.524 0.405 -0.810 -2663 3937 1781
H -0.255 1.465 -0.460 6 -2 8
H 0.712 1.463 1.009 3 10 15
H 0.286 -0.050 -2.312 9 -1 6
H 2.024 -1.414 -3.437 -3 -4 -18
H 4.302 -1.490 0.189 -15 3 -10
H 2.574 -0.112 1.298 3 -2 4